**Vibrations (computed, isolated molecules, harmonic)**

CN[C@@]12NC[C@@H](NO)C[C@]1(O)CNC[C@@H]2C, C10H22N4O2:

Vibrational wavenumbers, cm⁻¹: 58, 80, 113, 128, 169, 174, 182, 216, 229, 261, 275, 295, 312, 318, 329, 337, 352, 379, 417, 434, 443, 475, 497, 523, 552, 584, 595, 634, 637, 663, 713, 780, 834, 868, 897, 906, 914, 933, 945, 966, 998, 1011, 1023, 1036, 1058, 1100, 1108, 1124, 1135, 1144, 1147, 1158, 1171, 1179, 1187, 1198, 1213, 1238, 1266, 1277, 1302, 1310, 1314, 1326, 1336, 1356, 1368, 1381, 1392, 1406, 1417, 1424, 1435, 1448, 1466, 1476, 1483, 1494, 1496, 1498, 1499, 1504, 1511, 1517, 1522, 1546, 2926, 2975, 2991, 2992, 3030, 3034, 3043, 3062, 3070, 3079, 3086, 3110, 3112, 3115, 3126, 3172, 3467, 3543, 3546, 3574, 3703, 3840
Zero-point energy: 214.4 kcal/mol
Entropy at 298.15 K (vibrations below 60 cm^-1 counted as 60): 512.4 J/(mol K)
Rotational constants (GHz): 0.783, 0.417, 0.358

CN[C@@]12NC[C@H](NO)C[C@@]1(O)CNC[C@H]2C, C10H22N4O2:

Vibrational wavenumbers, cm⁻¹: 67, 86, 112, 115, 162, 174, 220, 239, 255, 268, 279, 304, 320, 326, 346, 364, 371, 380, 398, 408, 438, 472, 504, 506, 566, 590, 630, 695, 709, 732, 772, 828, 838, 857, 878, 910, 918, 934, 960, 966, 974, 1001, 1010, 1021, 1055, 1062, 1084, 1097, 1114, 1133, 1142, 1167, 1175, 1178, 1190, 1203, 1224, 1234, 1249, 1269, 1302, 1324, 1329, 1340, 1355, 1362, 1372, 1376, 1394, 1404, 1418, 1421, 1449, 1459, 1468, 1477, 1482, 1488, 1498, 1502, 1503, 1505, 1514, 1520, 1526, 1549, 2999, 3002, 3012, 3022, 3035, 3037, 3043, 3055, 3072, 3077, 3078, 3097, 3105, 3118, 3127, 3138, 3488, 3530, 3542, 3551, 3606, 3816
Zero-point energy: 215.0 kcal/mol
Entropy at 298.15 K (vibrations below 60 cm^-1 counted as 60): 505.0 J/(mol K)
Rotational constants (GHz): 0.860, 0.459, 0.385

CN[C@@]12NCCC[C@@H]1[C@@H](CCO)OCN2, C10H21N3O2:

Vibrational wavenumbers, cm⁻¹: 44, 70, 95, 121, 157, 169, 188, 213, 233, 254, 287, 314, 325, 348, 402, 423, 448, 466, 488, 516, 526, 544, 597, 619, 693, 735, 780, 800, 823, 840, 882, 894, 912, 935, 958, 971, 995, 1042, 1049, 1056, 1077, 1092, 1108, 1117, 1123, 1139, 1142, 1156, 1169, 1186, 1208, 1227, 1235, 1246, 1259, 1279, 1309, 1324, 1329, 1337, 1354, 1376, 1384, 1391, 1393, 1395, 1421, 1433, 1450, 1458, 1470, 1475, 1478, 1484, 1495, 1500, 1506, 1516, 1519, 1531, 1545, 2966, 2968, 2988, 3003, 3018, 3027, 3033, 3046, 3055, 3070, 3078, 3085, 3096, 3096, 3106, 3119, 3150, 3509, 3550, 3566, 3789
Zero-point energy: 204.7 kcal/mol
Entropy at 298.15 K (vibrations below 60 cm^-1 counted as 60): 492.6 J/(mol K)
Rotational constants (GHz): 0.968, 0.449, 0.382

CN[C@@]12NCCSC[C@@H]1[C@@H](NN)CC[C@@]2(Cl)N(C)C, C12H26ClN5S:

Vibrational wavenumbers, cm⁻¹: 58, 75, 81, 102, 116, 146, 161, 170, 192, 202, 207, 227, 227, 245, 252, 259, 264, 273, 298, 315, 326, 348, 364, 369, 382, 415, 440, 459, 473, 499, 526, 546, 578, 592, 621, 640, 657, 705, 732, 743, 753, 812, 840, 852, 889, 919, 930, 966, 969, 989, 1007, 1029, 1038, 1054, 1066, 1073, 1096, 1113, 1115, 1121, 1141, 1158, 1166, 1170, 1179, 1186, 1197, 1207, 1211, 1220, 1246, 1254, 1285, 1287, 1291, 1304, 1321, 1330, 1337, 1349, 1356, 1379, 1399, 1401, 1409, 1442, 1461, 1469, 1476, 1478, 1486, 1491, 1494, 1499, 1501, 1505, 1515, 1518, 1526, 1533, 1536, 1540, 1665, 2986, 2997, 3009, 3017, 3024, 3025, 3049, 3059, 3063, 3076, 3084, 3094, 3097, 3105, 3108, 3118, 3120, 3138, 3141, 3171, 3246, 3443, 3493, 3553, 3577, 3583
Zero-point energy: 250.5 kcal/mol
Entropy at 298.15 K (vibrations below 60 cm^-1 counted as 60): 592.5 J/(mol K)
Rotational constants (GHz): 0.457, 0.285, 0.221

CN[C@@]12NCCSC[C@@H]1[C@H](NN)CC[C@@]2(Cl)N(C)C, C12H26ClN5S:

Vibrational wavenumbers, cm⁻¹: 62, 80, 91, 106, 112, 128, 144, 174, 197, 204, 209, 218, 221, 231, 244, 254, 281, 285, 289, 315, 322, 331, 337, 367, 375, 396, 439, 461, 471, 485, 533, 540, 541, 602, 625, 666, 683, 703, 744, 766, 795, 808, 816, 848, 861, 921, 942, 962, 968, 988, 1002, 1016, 1040, 1052, 1059, 1072, 1080, 1106, 1120, 1130, 1151, 1154, 1158, 1164, 1184, 1188, 1195, 1206, 1226, 1233, 1251, 1264, 1272, 1298, 1304, 1309, 1316, 1338, 1345, 1355, 1362, 1382, 1389, 1395, 1427, 1442, 1458, 1461, 1474, 1479, 1482, 1496, 1497, 1503, 1507, 1508, 1512, 1514, 1523, 1524, 1541, 1542, 1672, 2997, 3001, 3002, 3007, 3024, 3030, 3045, 3053, 3065, 3084, 3087, 3094, 3098, 3100, 3113, 3116, 3121, 3134, 3153, 3155, 3181, 3462, 3498, 3526, 3528, 3578
Zero-point energy: 250.3 kcal/mol
Entropy at 298.15 K (vibrations below 60 cm^-1 counted as 60): 594.3 J/(mol K)
Rotational constants (GHz): 0.404, 0.296, 0.243

CN[C@@]12SC[C@@H](C)C[C@@H]1C[C@@](C(C)=O)([N+](=O)[O-])[C@H](C(N)=O)[C@@H]2OC, C15H25N3O5S:

Vibrational wavenumbers, cm⁻¹: 57, 59, 66, 75, 84, 97, 103, 119, 129, 130, 145, 161, 166, 175, 181, 189, 200, 229, 233, 236, 265, 271, 291, 300, 315, 324, 338, 363, 370, 397, 403, 415, 423, 429, 467, 509, 519, 533, 573, 578, 582, 602, 642, 650, 685, 705, 747, 762, 764, 776, 833, 843, 865, 868, 885, 914, 934, 963, 979, 990, 1002, 1021, 1039, 1056, 1068, 1077, 1096, 1106, 1118, 1130, 1143, 1151, 1167, 1175, 1180, 1187, 1202, 1220, 1223, 1230, 1250, 1272, 1276, 1290, 1302, 1306, 1323, 1348, 1356, 1372, 1378, 1389, 1393, 1397, 1410, 1412, 1418, 1437, 1459, 1464, 1469, 1481, 1484, 1486, 1491, 1495, 1503, 1504, 1506, 1509, 1514, 1529, 1598, 1623, 1747, 1780, 2986, 3010, 3018, 3027, 3028, 3031, 3050, 3050, 3052, 3073, 3074, 3080, 3082, 3085, 3102, 3108, 3111, 3126, 3133, 3138, 3146, 3173, 3535, 3540, 3686
Zero-point energy: 257.2 kcal/mol
Entropy at 298.15 K (vibrations below 60 cm^-1 counted as 60): 686.3 J/(mol K)
Rotational constants (GHz): 0.302, 0.217, 0.195